Enthalpies of isomers, calculated (isolated molecules, 298.15 K)

C7H12O2 (±0.19 kcal/mol):

| isomer | ΔH relative to the lowest isomer listed (kcal/mol) |
| --- | --- |
| COC/C=C\C[C@H]1CO1 | 1.2 |
| COC/C=C/C[C@H]1CO1 | 0.0 |

C13H11ClO2 (±0.3 kcal/mol):

| isomer | ΔH relative to the lowest isomer listed (kcal/mol) |
| --- | --- |
| CC#CCOC(=O)/C=C\c1ccc(Cl)cc1 | 4.9 |
| CC#CCOC(=O)/C=C/c1ccc(Cl)cc1 | 0.0 |

C7H12F3N (±0.2 kcal/mol):

| isomer | ΔH relative to the lowest isomer listed (kcal/mol) |
| --- | --- |
| CC/C=C\N(C)CC(F)(F)F | 4.4 |
| CC/C=C/N(C)CC(F)(F)F | 0.0 |

C15H25N3O2 (±0.3 kcal/mol):

| isomer | ΔH relative to the lowest isomer listed (kcal/mol) |
| --- | --- |
| C#C[C@H](C)O[C@@]12NCCCC[C@]1(/C=N\O)CCCN2C | 6.2 |
| C#C[C@H](C)O[C@]12NCCCC[C@@]1(/C=N\O)CCCN2C | 1.8 |
| C#C[C@H](C)O[C@]12NCCCC[C@]1(/C=N/O)CCCN2C | 1.6 |
| C#C[C@H](C)O[C@]12NCCCC[C@@]1(/C=N/O)CCCN2C | 0.0 |

C18H27NO3S (±0.3 kcal/mol):

| isomer | ΔH relative to the lowest isomer listed (kcal/mol) |
| --- | --- |
| O=C([C@H]1CCC[C@@H]2CCC[C@H]3CCCC[C@]23S1)[C@H]1C[C@H]1[N+](=O)[O-] | 8.5 |
| O=C([C@H]1CCC[C@H]2CCC[C@H]3CCCC[C@]32S1)[C@@H]1C[C@H]1[N+](=O)[O-] | 0.7 |
| O=C([C@H]1CCC[C@H]2CCC[C@H]3CCCC[C@@]32S1)[C@H]1C[C@H]1[N+](=O)[O-] | 0.5 |
| O=C([C@H]1CCC[C@H]2CCC[C@H]3CCCC[C@]32S1)[C@@H]1C[C@@H]1[N+](=O)[O-] | 0.0 |

C7H10O2S (±0.2 kcal/mol):

| isomer | ΔH relative to the lowest isomer listed (kcal/mol) |
| --- | --- |
| O=C(/C=C\[C@H](O)S)C1CC1 | 0.9 |
| O=C(/C=C/[C@H](O)S)C1CC1 | 0.0 |

C8H11NO2 (±0.5 kcal/mol):

| isomer | ΔH relative to the lowest isomer listed (kcal/mol) |
| --- | --- |
| C=C(C)c1cc(COC)no1 | 43.7 |
| OCCOCc1ccncc1 | 9.6 |
| C=CCC(=O)O[C@H](C)CC#N | 0.0 |

C4H9FO3S (±0.4 kcal/mol):

| isomer | ΔH relative to the lowest isomer listed (kcal/mol) |
| --- | --- |
| COC[C@H](F)S(C)(=O)=O | 17.7 |
| CS(=O)(=O)[C@H](O)CCF | 0.8 |
| CS(=O)(=O)C[C@H](O)CF | 0.0 |